# Conformers (computed, gas phase, atoms numbered as in the SMILES, hydrogens last, ±0.004 eV)

## CC(=O)/C=C/[C@@H](C=O)P(C)C

{"conformer": "1", "shape": "C1-C2-C4-C5 0°; C4-C5-C6-C7 145°; C5-C6-C7-O8 22°; C5-C6-P9-C10 -42°", "relative_energy_ev": 0.000}
{"conformer": "2", "shape": "C1-C2-C4-C5 172°; C4-C5-C6-C7 143°; C5-C6-C7-O8 21°; C5-C6-P9-C10 60°", "relative_energy_ev": 0.050}
{"conformer": "3", "shape": "C1-C2-C4-C5 -1°; C4-C5-C6-C7 149°; C5-C6-C7-O8 30°; C5-C6-P9-C10 -59°", "relative_energy_ev": 0.051}
{"conformer": "4", "shape": "C1-C2-C4-C5 -174°; C4-C5-C6-C7 -29°; C5-C6-C7-O8 26°; C5-C6-P9-C10 49°", "relative_energy_ev": 0.074}

## CC(=O)/C=C/[C@@H](C=O)c1ccc(Cl)cc1

{"conformer": "1", "shape": "C1-C2-C4-C5 0°; C4-C5-C6-C7 -136°; C5-C6-C7-O8 0°; C5-C6-C9-C10 106°", "relative_energy_ev": 0.000}
{"conformer": "2", "shape": "C1-C2-C4-C5 0°; C4-C5-C6-C7 127°; C5-C6-C7-O8 11°; C5-C6-C9-C10 -70°", "relative_energy_ev": 0.005}

## CC(=O)/C=C\[C@@H](C=O)c1ccc(Cl)cc1

{"conformer": "1", "shape": "C1-C2-C4-C5 -169°; C4-C5-C6-C7 145°; C5-C6-C7-O8 5°; C5-C6-C9-C10 109°", "relative_energy_ev": 0.000}
{"conformer": "2", "shape": "C1-C2-C4-C5 -173°; C4-C5-C6-C7 148°; C5-C6-C7-O8 7°; C5-C6-C9-C10 -67°", "relative_energy_ev": 0.000}
{"conformer": "3", "shape": "C1-C2-C4-C5 -169°; C4-C5-C6-C7 143°; C5-C6-C7-O8 5°; C5-C6-C9-C10 105°", "relative_energy_ev": 0.000}
{"conformer": "4", "shape": "C1-C2-C4-C5 174°; C4-C5-C6-C7 67°; C5-C6-C7-O8 33°; C5-C6-C9-C10 -61°", "relative_energy_ev": 0.037}
{"conformer": "5", "shape": "C1-C2-C4-C5 162°; C4-C5-C6-C7 86°; C5-C6-C7-O8 116°; C5-C6-C9-C10 116°", "relative_energy_ev": 0.054}

## CC(=O)/C=C/[C@@H](C=O)c1ccncc1

{"conformer": "1", "shape": "C1-C2-C4-C5 0°; C4-C5-C6-C7 126°; C5-C6-C7-O8 11°; C5-C6-C9-C10 104°", "relative_energy_ev": 0.000}
{"conformer": "2", "shape": "C1-C2-C4-C5 -173°; C4-C5-C6-C7 -132°; C5-C6-C7-O8 6°; C5-C6-C9-C10 105°", "relative_energy_ev": 0.032}
{"conformer": "3", "shape": "C1-C2-C4-C5 0°; C4-C5-C6-C7 16°; C5-C6-C7-O8 -118°; C5-C6-C9-C10 -40°", "relative_energy_ev": 0.042}
{"conformer": "4", "shape": "C1-C2-C4-C5 179°; C4-C5-C6-C7 113°; C5-C6-C7-O8 -118°; C5-C6-C9-C10 133°", "relative_energy_ev": 0.050}
{"conformer": "5", "shape": "C1-C2-C4-C5 175°; C4-C5-C6-C7 122°; C5-C6-C7-O8 5°; C5-C6-C9-C10 111°", "relative_energy_ev": 0.050}

## CC(=O)/C=C\[C@@H](C=O)c1ccncc1

{"conformer": "1", "shape": "C1-C2-C4-C5 -168°; C4-C5-C6-C7 143°; C5-C6-C7-O8 4°; C5-C6-C9-C10 104°", "relative_energy_ev": 0.000}
{"conformer": "2", "shape": "C1-C2-C4-C5 174°; C4-C5-C6-C7 67°; C5-C6-C7-O8 34°; C5-C6-C9-C10 120°", "relative_energy_ev": 0.031}
{"conformer": "3", "shape": "C1-C2-C4-C5 163°; C4-C5-C6-C7 85°; C5-C6-C7-O8 114°; C5-C6-C9-C10 116°", "relative_energy_ev": 0.042}

## CC(=O)/C=C/[C@@H](Cl)C=O

{"conformer": "1", "shape": "C1-C2-C4-C5 0°; C4-C5-C6-Cl7 115°; C5-C6-C8-O9 7°", "relative_energy_ev": 0.000}
{"conformer": "2", "shape": "C1-C2-C4-C5 178°; C4-C5-C6-Cl7 -9°; C5-C6-C8-O9 102°", "relative_energy_ev": 0.012}
{"conformer": "3", "shape": "C1-C2-C4-C5 0°; C4-C5-C6-Cl7 -5°; C5-C6-C8-O9 89°", "relative_energy_ev": 0.016}
{"conformer": "4", "shape": "C1-C2-C4-C5 -1°; C4-C5-C6-Cl7 5°; C5-C6-C8-O9 20°", "relative_energy_ev": 0.031}
{"conformer": "5", "shape": "C1-C2-C4-C5 0°; C4-C5-C6-Cl7 -131°; C5-C6-C8-O9 109°", "relative_energy_ev": 0.050}